Enthalpies of homolysis (calculated, gas phase, 298.15 K, from a machine-learned potential, ±2 kJ/mol)

COC(=O)C1=CC1c1ccc(C(F)(F)F)cc1:

bond: radicals formed, enthalpy of homolysis (kJ/mol)
- C-F: COC(=O)C1=CC1c1ccc([C](F)F)cc1 + [F], 499.0
- C-H: COC(=O)C1=CC1c1c[c]c(C(F)(F)F)cc1 + [H], 475.8
- C-H: COC(=O)C1=CC1c1[c]cc(C(F)(F)F)cc1 + [H], 475.0
- C-C: COC(=O)C1=CC1c1cc[c]cc1 + F[C](F)F, 465.4
- C-H: COC(=O)C1=[C]C1c1ccc(C(F)(F)F)cc1 + [H], 449.3
- C-C: COC(=O)C1=C[CH]1 + FC(F)(F)c1cc[c]cc1, 421.4
- C-H: [CH2]OC(=O)C1=CC1c1ccc(C(F)(F)F)cc1 + [H], 415.6
- C-C: CO[C]=O + FC(F)(F)c1ccc(C2[C]=C2)cc1, 412.5
- C-O: C[O] + O=[C]C1=CC1c1ccc(C(F)(F)F)cc1, 390.5
- C-H: COC(=O)C1=C[C]1c1ccc(C(F)(F)F)cc1 + [H], 371.5
- C-O: [CH3] + [O]C(=O)C1=CC1c1ccc(C(F)(F)F)cc1, 370.6

C=Cc1c[nH]c2cc(CC)ccc12:

- C-C: [CH]=C + CCc1ccc2[c]c[nH]c2c1, 516.8
- C-H: C=Cc1[c][nH]c2cc(CC)ccc12 + [H], 499.1
- C-H: C=Cc1c[nH]c2[c]c(CC)ccc12 + [H], 474.3
- C-H: C=Cc1c[nH]c2cc(CC)[c]cc12 + [H], 472.0
- C-H: C=Cc1c[nH]c2cc(CC)c[c]c12 + [H], 466.6
- C-H: [CH]=Cc1c[nH]c2cc(CC)ccc12 + [H], 461.8
- C-H: C=[C]c1c[nH]c2cc(CC)ccc12 + [H], 431.5
- C-C: C=Cc1c[nH]c2c[c]ccc12 + [CH2]C, 428.2
- C-H: [CH2]Cc1ccc2c(C=C)c[nH]c2c1 + [H], 424.8
- C-H: C=Cc1c[nH]c2cc([CH]C)ccc12 + [H], 362.1
- N-H: C=CC1=C[N]c2cc(CC)ccc21 + [H], 357.7
- C-C: [CH2]c1ccc2c(C=C)c[nH]c2c1 + [CH3], 320.9

O=C(O)c1ccc(-c2ccccc2)cc1:

- C-C: O=C(O)c1cc[c]cc1 + [c]1ccccc1, 495.0
- C-H: O=C(O)c1[c]cc(-c2ccccc2)cc1 + [H], 476.0
- C-H: O=C(O)c1ccc(-c2cc[c]cc2)cc1 + [H], 473.0
- C-H: O=C(O)c1c[c]c(-c2ccccc2)cc1 + [H], 472.2
- C-H: O=C(O)c1ccc(-c2c[c]ccc2)cc1 + [H], 471.7
- C-H: O=C(O)c1ccc(-c2[c]cccc2)cc1 + [H], 470.9
- C-O: O=[C]c1ccc(-c2ccccc2)cc1 + [OH], 458.3
- O-H: [O]C(=O)c1ccc(-c2ccccc2)cc1 + [H], 457.7
- C-C: O=[C]O + [c]1ccc(-c2ccccc2)cc1, 449.6

CNc1ncncc1[N+](=O)[O-]:

- C-N: C[NH] + O=[N+]([O-])c1[c]ncnc1, 466.7
- C-H: CNc1n[c]ncc1[N+](=O)[O-] + [H], 455.0
- C-H: CNc1ncn[c]c1[N+](=O)[O-] + [H], 454.5
- N-H: C[N]c1ncncc1[N+](=O)[O-] + [H], 446.8
- C-N: [CH3] + [NH]c1ncncc1[N+](=O)[O-], 388.2
- C-H: [CH2]Nc1ncncc1[N+](=O)[O-] + [H], 387.1
- C-N: CNc1[c]cncn1 + O=[N+][O-], 312.1